Enthalpies of homolysis of CS(=O)c1ccc(CCO)[nH]1 (calculated, gas phase, 298.15 K, ±0.02 eV):

bond: radicals formed, enthalpy of homolysis (eV)
C-S: methyl radical ([CH3]) + O=[S]c1ccc(CCO)[nH]1, 2.144
C-S: C[S]=O + OCCc1cc[c][nH]1, 3.185
C-C: [CH2]c1ccc(S(C)=O)[nH]1 + [CH2]O, 3.226
C-H: CS(=O)c1ccc([CH]CO)[nH]1 + hydrogen atom ([H]), 3.802
N-H: CS(=O)C1=CC=C(CCO)[N]1 + hydrogen atom ([H]), 3.941
C-H: CS(=O)c1ccc(C[CH]O)[nH]1 + hydrogen atom ([H]), 4.160
C-O: [CH2]Cc1ccc(S(C)=O)[nH]1 + hydroxyl radical ([OH]), 4.173
C-H: [CH2]S(=O)c1ccc(CCO)[nH]1 + hydrogen atom ([H]), 4.451
O-H: CS(=O)c1ccc(CC[O])[nH]1 + hydrogen atom ([H]), 4.599
C-C: CS(=O)c1cc[c][nH]1 + [CH2]CO, 4.904
C-H: CS(=O)c1c[c]c(CCO)[nH]1 + hydrogen atom ([H]), 5.166
C-H: CS(=O)c1[c]cc(CCO)[nH]1 + hydrogen atom ([H]), 5.192